**Calculated conformers (gas phase, atoms numbered as in the SMILES, hydrogens last, ±0.1 kcal/mol)**

CS[C@@H]1C[C@H](CCCc2cc[nH]n2)N(C(=O)OC(C)(C)C)CS1:

conformer	shape	relative energy (kcal/mol)
1	C1-S2-C3-C4 57°; C4-C5-C6-C7 -173°; C5-C6-C7-C8 -53°; C6-C7-C8-C9 -56°; C7-C8-C9-C10 -72°	0.00
2	C1-S2-C3-C4 -168°; C4-C5-C6-C7 57°; C5-C6-C7-C8 172°; C6-C7-C8-C9 180°; C7-C8-C9-C10 63°	1.28
3	C1-S2-C3-C4 -167°; C4-C5-C6-C7 175°; C5-C6-C7-C8 92°; C6-C7-C8-C9 -177°; C7-C8-C9-C10 -65°	1.32
4	C1-S2-C3-C4 -168°; C4-C5-C6-C7 54°; C5-C6-C7-C8 57°; C6-C7-C8-C9 178°; C7-C8-C9-C10 -69°	1.89
5	C1-S2-C3-C4 56°; C4-C5-C6-C7 -171°; C5-C6-C7-C8 -57°; C6-C7-C8-C9 -176°; C7-C8-C9-C10 145°	2.85

CC#CC1C=CC=CC=C1:

conformer	shape	relative energy (kcal/mol)
1	differs in other angles	0.00
2	differs in other angles	2.47

c1cnnc(CC[C@@H]2CCN[C@@H]3SCS[C@@H]3C2)c1:

conformer	shape	relative energy (kcal/mol)
1	N4-C5-C6-C7 -96°; C5-C6-C7-C8 54°; C6-C7-C8-C9 -172°	0.00
2	N4-C5-C6-C7 90°; C5-C6-C7-C8 -59°; C6-C7-C8-C9 -150°	0.53
3	N4-C5-C6-C7 98°; C5-C6-C7-C8 -55°; C6-C7-C8-C9 -60°	0.57
4	N4-C5-C6-C7 99°; C5-C6-C7-C8 -56°; C6-C7-C8-C9 -61°	0.60
5	N4-C5-C6-C7 88°; C5-C6-C7-C8 178°; C6-C7-C8-C9 -168°	1.88

c1cnnc(CC[C@@H]2CCN[C@H]3SCS[C@@H]3C2)c1:

conformer	shape	relative energy (kcal/mol)
1	N4-C5-C6-C7 100°; C5-C6-C7-C8 -52°; C6-C7-C8-C9 -61°	0.00
2	N4-C5-C6-C7 101°; C5-C6-C7-C8 -60°; C6-C7-C8-C9 -67°	0.87
3	N4-C5-C6-C7 -80°; C5-C6-C7-C8 176°; C6-C7-C8-C9 -175°	1.09
4	N4-C5-C6-C7 89°; C5-C6-C7-C8 -175°; C6-C7-C8-C9 62°	1.15
5	N4-C5-C6-C7 73°; C5-C6-C7-C8 53°; C6-C7-C8-C9 -170°	1.55

c1cnnc(CC[C@@H]2CCN[C@H]3SCS[C@H]3C2)c1:

conformer	shape	relative energy (kcal/mol)
1	N4-C5-C6-C7 117°; C5-C6-C7-C8 -53°; C6-C7-C8-C9 -56°	0.00
2	N4-C5-C6-C7 -133°; C5-C6-C7-C8 49°; C6-C7-C8-C9 -176°	1.11
3	N4-C5-C6-C7 -104°; C5-C6-C7-C8 60°; C6-C7-C8-C9 55°	1.28
4	N4-C5-C6-C7 95°; C5-C6-C7-C8 -176°; C6-C7-C8-C9 72°	1.63
5	N4-C5-C6-C7 100°; C5-C6-C7-C8 -63°; C6-C7-C8-C9 83°	1.73

N#Cc1ccc(C(=N)CBr)cc1:

conformer	shape	relative energy (kcal/mol)
1	C5-C6-C7-N8 0°; C6-C7-C9-Br10 -179°	0.00
2	C5-C6-C7-N8 0°; C6-C7-C9-Br10 -75°	0.67
3	C5-C6-C7-N8 147°; C6-C7-C9-Br10 -59°	1.27
4	C5-C6-C7-N8 -26°; C6-C7-C9-Br10 86°	1.76